**Electron affinities of radicals, calculated (isolated molecules, 298.15 K, from a machine-learned potential, ±1.8 kJ/mol)**

| radical | anion | electron affinity (kJ/mol) |
| --- | --- | --- |
| CC(C)(N)C[S] | CC(C)(N)C[S-] | 215.4 |
| CC(C)([NH])CS(C)(=O)=O | CC(C)([NH-])CS(C)(=O)=O | 160.2 |
| CC(C)(N)[CH]S(C)(=O)=O | CC(C)(N)[CH-]S(C)(=O)=O | 206.4 |
| [CH2]S(=O)(=O)CC(C)(C)N | [CH2-]S(=O)(=O)CC(C)(C)N | 226.3 |
| CC(C)([NH])C[N+](=O)[O-] | CC(C)([NH-])C[N+](=O)[O-] | 159.2 |
| CC(C)([O])CBr | CC(C)([O-])CBr | 248.4 |
| CC(C)([O])CC#N | CC(C)([O-])CC#N | 252.4 |
| CC(C)(O)[CH]C#N | CC(C)(O)[CH-]C#N | 183.1 |
| CC(C)([O])CC=O | CC(C)([O-])CC=O | 236.2 |
| CC(C)(O)[CH]C=O | CC(C)(O)[CH-]C=O | 219.2 |
| CC(C)([O])CCl | CC(C)([O-])CCl | 238.4 |
| CC(C)([O])CN | CC(C)([O-])CN | 209.9 |
| CC(C)(O)C[NH] | CC(C)(O)C[NH-] | 131.5 |
| CC(C)([O])C[N+](=O)[O-] | CC(C)([O-])C[N+](=O)[O-] | 266.8 |
| CC(C)([O])Cc1ccccc1 | CC(C)([O-])Cc1ccccc1 | 215.6 |
| CC(C)([S])CC(=O)O | CC(C)([S-])CC(=O)O | 293.5 |
| CC(C)(S)[CH]C(=O)O | CC(C)(S)[CH-]C(=O)O | 202.8 |
| CC(C)([S])CCN | CC(C)([S-])CCN | 217.7 |